Enthalpies of homolysis of COC(=O)CC(C)CCl, calculated (isolated molecules, 298.15 K, from a machine-learned potential, ±0.5 kcal/mol)

| bond | radicals formed | enthalpy of homolysis (kcal/mol) |
| --- | --- | --- |
| C-O | [CH3] + CC(CCl)CC([O])=O | 88.4 |
| C-O | C[O] + CC(CCl)C[C]=O | 100.8 |
| C-C | CO[C]=O + [CH2]C(C)CCl | 94.8 |
| C-C | [CH2]C(=O)OC + C[CH]CCl | 84.3 |
| C-C | COC(=O)C[CH]CCl + [CH3] | 88.9 |
| C-C | C[CH]CC(=O)OC + [CH2]Cl | 88.6 |
| C-Cl | [CH2]C(C)CC(=O)OC + [Cl] | 86.0 |
| C-H | [CH2]OC(=O)CC(C)CCl + [H] | 99.5 |
| C-H | COC(=O)[CH]C(C)CCl + [H] | 95.5 |
| C-H | COC(=O)C[C](C)CCl + [H] | 96.7 |
| C-H | [CH2]C(CCl)CC(=O)OC + [H] | 102.3 |
| C-H | COC(=O)CC(C)[CH]Cl + [H] | 98.4 |